**Reaction energies, calculated (isolated molecules, 298.15 K, machine-learned potential, ±1 kcal/mol)**

{"reaction": "C=CCNC(=O)C(CC(C)(C)C)c1ccccc1 + BrBr (bromine) → CC(C)(C)CC(C(=O)NCC(Br)CBr)c1ccccc1", "delta_h_kcal_per_mol": -30.6, "delta_g_kcal_per_mol": -17.9}
{"reaction": "C=CCNC(=O)C(CC(C)(C)C)c1ccccc1 + ClCl (chlorine) → C=CCNC(=O)C(c1ccccc1)C(Cl)C(C)(C)C + Cl (hydrogen chloride)", "delta_h_kcal_per_mol": -28.8, "delta_g_kcal_per_mol": -27.3}